Electron affinities of radicals, calculated (gas phase, 298.15 K, ±0.03 eV)

radical                       anion                          electron affinity (eV)
[CH2]C(=O)Nc1ccc2cc(OC)oc2c1  [CH2-]C(=O)Nc1ccc2cc(OC)oc2c1  1.854
[CH2]C(=O)Oc1ccc2cc(OC)oc2c1  [CH2-]C(=O)Oc1ccc2cc(OC)oc2c1  2.146
COc1cc2ccc([N]C(C)=O)cc2o1    COc1cc2ccc([N-]C(C)=O)cc2o1    2.507